# Computed conformers (gas phase, atoms numbered as in the SMILES, hydrogens last, ±0.4 kJ/mol)

## COc1ccc(/C=C(/C2CC2)P(C)C)cc1

conformer,shape,energy above the lowest (kJ/mol)
1,C1-O2-C3-C4 -2°; C5-C6-C7-C8 42°; C7-C8-C9-C10 101°; C7-C8-P12-C13 54°,0.00
2,C1-O2-C3-C4 179°; C5-C6-C7-C8 41°; C7-C8-C9-C10 101°; C7-C8-P12-C13 155°,0.34
3,C1-O2-C3-C4 -1°; C5-C6-C7-C8 38°; C7-C8-C9-C10 26°; C7-C8-P12-C13 147°,2.96
4,C1-O2-C3-C4 0°; C5-C6-C7-C8 141°; C7-C8-C9-C10 21°; C7-C8-P12-C13 -160°,4.19

## COc1ccc(/C=C(\C2CC2)P(C)C)cc1

conformer,shape,energy above the lowest (kJ/mol)
1,C1-O2-C3-C4 180°; C5-C6-C7-C8 34°; C7-C8-C9-C10 52°; C7-C8-P12-C13 23°,0.00
2,C1-O2-C3-C4 -178°; C5-C6-C7-C8 -150°; C7-C8-C9-C10 123°; C7-C8-P12-C13 24°,0.13
3,C1-O2-C3-C4 -1°; C5-C6-C7-C8 34°; C7-C8-C9-C10 38°; C7-C8-P12-C13 108°,3.55
4,C1-O2-C3-C4 -1°; C5-C6-C7-C8 145°; C7-C8-C9-C10 -39°; C7-C8-P12-C13 12°,4.86

## NC[C@@H](CC1CCC1)C(F)(F)F

conformer,shape,energy above the lowest (kJ/mol)
1,H13-N1-C2-C3 -70°; N1-C2-C3-C4 -49°; C2-C3-C4-C5 -58°; C3-C4-C5-C6 -167°; C2-C3-C9-F10 -64°,0.00
2,H13-N1-C2-C3 59°; N1-C2-C3-C4 159°; C2-C3-C4-C5 -76°; C3-C4-C5-C6 -66°; C2-C3-C9-F10 174°,3.64
3,H13-N1-C2-C3 173°; N1-C2-C3-C4 -48°; C2-C3-C4-C5 -61°; C3-C4-C5-C6 -71°; C2-C3-C9-F10 -66°,4.33
4,H13-N1-C2-C3 -71°; N1-C2-C3-C4 -52°; C2-C3-C4-C5 -157°; C3-C4-C5-C6 167°; C2-C3-C9-F10 52°,5.92
5,H13-N1-C2-C3 -170°; N1-C2-C3-C4 61°; C2-C3-C4-C5 63°; C3-C4-C5-C6 -178°; C2-C3-C9-F10 -174°,5.96